Isomers, calculated (isolated molecules, 298.15 K):

C7H13BO2S (±0.009 eV)

isomer: relative enthalpy (eV)
- C[C@@H]1C[C@H]2S[C@@H](B(O)O)C[C@@H]12: 0.076
- C[C@@H]1C[C@@H]2S[C@H](B(O)O)C[C@H]12: 0.000
- C[C@@H]1C[C@@H]2S[C@H](B(O)O)C[C@@H]12: 0.787
- C[C@@H]1C[C@@H]2S[C@@H](B(O)O)C[C@@H]12: 0.686

C4H10BF (±0.013 eV)

- CCBCCF: 0.604
- CB(C)CCF: 0.000

C7H14BNO3 (±0.01 eV)

- C=CO[C@@H](/C=C/B(O)O)N(C)C: 0.195
- C=CO[C@@H](/C=C\B(O)O)N(C)C: 0.000

C17H33BN2O3 (±0.014 eV)

- CC(C)[C@@]1(C)CCC[C@]2(NO)CN(B(O)O)[C@@H]3CC[C@@H](C)C[C@@]321: 0.173
- CC(C)[C@@]1(C)CCC[C@]2(NO)CN(B(O)O)[C@@H]3CC[C@@H](C)C[C@]321: 0.258
- CC(C)[C@@]1(C)CCC[C@@]2(NO)CN(B(O)O)[C@H]3CC[C@@H](C)C[C@]321: 0.000

C6H12N2O2 (±0.02 eV)

- CN(C)[C@@H]1COC(=O)[C@H]1N: 0.625
- COC(=O)C1(NN)CCC1: 1.811
- CC(=O)NC[C@@H](N)CC=O: 0.000
- O=[N+]([O-])[C@@H]1CCCCNC1: 3.061
- CC(=O)NC[C@@H](N)[C@H]1CO1: 1.025
- NCN1CC[C@@H](C(=O)O)C1: 0.089

C6H10F3N (±0.02 eV)

- CCN(C)/C=C/C(F)(F)F: 0.956
- C/C=C/N(C)CC(F)(F)F: 1.081
- CN(C)[C@@H]1C[C@H]1C(F)(F)F: 1.427
- CN(C)/C=C/CC(F)(F)F: 1.004
- C/C(=C\N(C)C)C(F)(F)F: 1.163
- N[C@@H]1CC[C@@H](C(F)(F)F)C1: 0.000
- C=CC[C@@H](N)CC(F)(F)F: 0.716
- CN(/C=C/C(F)F)CCF: 1.630
- NC[C@@H]1CC[C@H]1C(F)(F)F: 0.881
- CN(C)C/C=C/C(F)(F)F: 1.336
- CC(C)[C@@H]1N[C@H]1C(F)(F)F: 1.097
- N[C@@H]1CCC[C@H]1C(F)(F)F: 0.036

C8H18N2O2SSi (±0.01 eV)

- C[Si](C)(C)[C@@]1(S)CC[C@H]([N+](=O)[O-])CN1: 0.073
- C[Si](C)(C)[C@@]1(S)CC[C@@H]([N+](=O)[O-])CN1: 0.000

C11H17BClN7O4 (±0.04 eV)

- CCO[C@@](N)(B(O)O)c1nc[nH]c1NCC(=O)Nc1cnc(Cl)[nH]1: 0.000
- O/N=C/O/N=C/[C@@](N[C@@]12CCCC[C@@H]1C2)(B(O)O)n1nnnc1Cl: 5.992